**Bonds broken and formed (computed, isolated molecules, 298.15 K, bond dissociation enthalpies in kJ/mol, ±2 kJ/mol)**

OCCc1csc(S)n1 + ClCl -> OCCl + Sc1nc(CCl)cs1
Broken: C-C in OCCc1csc(S)n1 322, Cl-Cl in ClCl 242
Formed: C-Cl in OCCl 348, C-Cl in Sc1nc(CCl)cs1 296
ΔH = 564 - 644 = -80 kJ/mol

OCCc1nc(O)ns1 + CCl -> C + OCC(Cl)c1nc(O)ns1
Broken: H-C in OCCc1nc(O)ns1 373, C-Cl in CCl 350
Formed: H-C in C 438, C-Cl in OCC(Cl)c1nc(O)ns1 300
ΔH = 723 - 738 = -15 kJ/mol

OCCc1nc[nH]n1 + N -> NO + CCc1nc[nH]n1
Broken: O-C in OCCc1nc[nH]n1 407, N-H in N 449
Formed: O-N in NO 266, C-H in CCc1nc[nH]n1 427
ΔH = 856 - 693 = 163 kJ/mol

OCCc1nccs1 + C -> Cc1csc(CCO)n1 + [H][H]
Broken: C-H in OCCc1nccs1 481, C-H in C 438
Formed: C-C in Cc1csc(CCO)n1 450, H-H in [H][H] 435
ΔH = 919 - 885 = 34 kJ/mol